Electron affinities of radicals, calculated (gas phase, 298.15 K, machine-learned potential, ±2 kJ/mol)

radical: anion; electron affinity (kJ/mol)
C[C](CCO)C(=O)O: C[C-](CCO)C(=O)O; 186.3
[CH2]S(=O)C1CCC1F: [CH2-]S(=O)C1CCC1F; 186.4
CS(=O)[C]1CCC1F: CS(=O)[C-]1CCC1F; 192.0
C#CC1[CH]C(=O)N(C(=O)OC)C1: C#CC1[CH-]C(=O)N(C(=O)OC)C1; 214.5
C=CCCC1CC([O])(OCC)CS1: C=CCCC1CC([O-])(OCC)CS1; 271.9
OCc1cccc2c1[N]C(F)=C2: OCc1cccc2cc(F)[n-]c12; 290.4
[C]#CC1CC(=O)N(C(=O)OC)C1: [C-]#CC1CC(=O)N(C(=O)OC)C1; 329.2
CC(CCO)C([O])=O: CC(CCO)C(=O)[O-]; 371.2